Heats of reaction (computed, gas phase, 298.15 K, from a machine-learned potential, ±4 kJ/mol)

reaction,type,reaction enthalpy (kJ/mol)
COC(=O)c1ccc2ccc(Cl)nc2c1 + ClCl (chlorine) -> O=C(OCCl)c1ccc2ccc(Cl)nc2c1 + Cl (hydrogen chloride),chlorination of a saturated carbon,-110.6
COC(=O)c1ccc2ccc(Cl)nc2c1 + C (methane) -> COC=O (methyl formate) + Cc1ccc2ccc(Cl)nc2c1,exchange of groups with methane,36.7
COC(=O)c1ccc2ccc(Cl)nc2c1 + O (water) -> CO (methanol) + O=C(O)c1ccc2ccc(Cl)nc2c1,hydrolysis of the C(=O)-O bond,21.6
COC(=O)c1ccc2ccc(Cl)nc2c1 + O[N+](=O)[O-] (nitric acid) -> COC(=O)c1ccc2c([N+](=O)[O-])cc(Cl)nc2c1 + O (water),nitration of the aromatic ring with nitric acid,-96.8
COC(=O)c1ccc2ccc(Cl)nc2c1 + ClCl (chlorine) -> COC(=O)c1cc(Cl)c2ccc(Cl)nc2c1 + Cl (hydrogen chloride),chlorination of the aromatic ring,-119.4
COC(=O)c1ccc2ccc(Cl)nc2c1 + ClCl (chlorine) -> COC(=O)c1cc2nc(Cl)ccc2cc1Cl + Cl (hydrogen chloride),chlorination of the aromatic ring,-97.4
COC(=O)c1ccc2ccc(Cl)nc2c1 + O[N+](=O)[O-] (nitric acid) -> COC(=O)c1cc2nc(Cl)ccc2cc1[N+](=O)[O-] + O (water),nitration of the aromatic ring with nitric acid,-94.6
O=[N+]([O-])C1COO1 + ClCl (chlorine) -> O=[N+]([O-])C1(Cl)COO1 + Cl (hydrogen chloride),chlorination of a saturated carbon,-110.2
O=[N+]([O-])C1COO1 + 3 [H][H] (hydrogen) -> NC1COO1 + 2 O (water),reduction of the nitro group with hydrogen,-486.6
O=[N+]([O-])C1COO1 + ClCl (chlorine) -> O=[N+]([O-])C1OOC1Cl + Cl (hydrogen chloride),chlorination of a saturated carbon,-120.5